**Calculated bond strengths (isolated molecules, 298.15 K, machine-learned potential, ±2 kJ/mol)**

**NCc1ccc(-c2ccccc2)o1**

bond: radicals formed; bond dissociation enthalpy (kJ/mol)
- C-N: amino radical, [NH2] + [CH2]c1ccc(-c2ccccc2)o1; 286.0
- C-C: [CH2]N + [c]1ccc(-c2ccccc2)o1; 439.3
- C-C: NCc1cc[c]o1 + phenyl radical, [c]1ccccc1; 533.8
- N-H: [NH]Cc1ccc(-c2ccccc2)o1 + hydrogen atom, [H]; 423.3
- C-H: N[CH]c1ccc(-c2ccccc2)o1 + hydrogen atom, [H]; 332.5
- C-H: NCc1[c]cc(-c2ccccc2)o1 + hydrogen atom, [H]; 501.3
- C-H: NCc1c[c]c(-c2ccccc2)o1 + hydrogen atom, [H]; 499.4
- C-H: NCc1ccc(-c2[c]cccc2)o1 + hydrogen atom, [H]; 471.6
- C-H: NCc1ccc(-c2c[c]ccc2)o1 + hydrogen atom, [H]; 471.4
- C-H: NCc1ccc(-c2cc[c]cc2)o1 + hydrogen atom, [H]; 473.1

**N#CC(C#N)CCF**

- C-C: [C]#N + N#C[CH]CCF; 440.1
- C-C: N#C[CH]C#N + [CH2]CF; 327.7
- C-C: [CH2]C(C#N)C#N + [CH2]F; 396.8
- C-F: [CH2]CC(C#N)C#N + fluorine atom, [F]; 471.9
- C-H: N#C[C](C#N)CCF + hydrogen atom, [H]; 363.0
- C-H: N#CC(C#N)[CH]CF + hydrogen atom, [H]; 431.9
- C-H: N#CC(C#N)C[CH]F + hydrogen atom, [H]; 420.2

**NC(=O)C1CCC(S)CC1**

- C-N: amino radical, [NH2] + O=[C]C1CCC(S)CC1; 412.2
- C-C: N[C]=O + SC1CC[CH]CC1; 361.1
- C-S: NC(=O)C1CC[CH]CC1 + sulfanyl radical, [SH]; 314.5
- N-H: [NH]C(=O)C1CCC(S)CC1 + hydrogen atom, [H]; 468.1
- C-H: NC(=O)[C]1CCC(S)CC1 + hydrogen atom, [H]; 387.9
- C-H: NC(=O)C1[CH]CC(S)CC1 + hydrogen atom, [H]; 415.5
- C-H: NC(=O)C1C[CH]C(S)CC1 + hydrogen atom, [H]; 416.3
- C-H: NC(=O)C1CC[C](S)CC1 + hydrogen atom, [H]; 391.0
- S-H: NC(=O)C1CCC([S])CC1 + hydrogen atom, [H]; 366.1

**CC(=O)Oc1cccc(OC[N+](=O)[O-])c1**

- C-C: methyl radical, [CH3] + O=[C]Oc1cccc(OC[N+](=O)[O-])c1; 400.4
- C-O: acetyl radical, C[C]=O + [O]c1cccc(OC[N+](=O)[O-])c1; 320.1
- C-O: CC([O])=O + O=[N+]([O-])COc1c[c]ccc1; 420.2
- C-O: CC(=O)Oc1c[c]ccc1 + [O]C[N+](=O)[O-]; 425.2
- C-O: CC(=O)Oc1cccc([O])c1 + [CH2][N+](=O)[O-]; 276.1
- C-H: [CH2]C(=O)Oc1cccc(OC[N+](=O)[O-])c1 + hydrogen atom, [H]; 412.3
- C-H: CC(=O)Oc1[c]ccc(OC[N+](=O)[O-])c1 + hydrogen atom, [H]; 482.0
- C-H: CC(=O)Oc1c[c]cc(OC[N+](=O)[O-])c1 + hydrogen atom, [H]; 474.5
- C-H: CC(=O)Oc1cc[c]c(OC[N+](=O)[O-])c1 + hydrogen atom, [H]; 476.3
- C-H: CC(=O)Oc1cccc(O[CH][N+](=O)[O-])c1 + hydrogen atom, [H]; 395.5
- C-H: CC(=O)Oc1[c]c(OC[N+](=O)[O-])ccc1 + hydrogen atom, [H]; 469.7
- C-N: [CH2]Oc1cccc(OC(C)=O)c1 + O=[N+][O-]; 241.5

**COC(=O)c1cc(O)nc(F)c1**

- C-O: methyl radical, [CH3] + [O]C(=O)c1cc(O)nc(F)c1; 373.7
- C-O: methoxy radical, C[O] + O=[C]c1cc(O)nc(F)c1; 426.4
- C-C: CO[C]=O + Oc1c[c]cc(F)n1; 444.5
- C-O: COC(=O)c1c[c]nc(F)c1 + hydroxyl radical, [OH]; 485.6
- C-F: COC(=O)c1c[c]nc(O)c1 + fluorine atom, [F]; 531.2
- C-H: [CH2]OC(=O)c1cc(O)nc(F)c1 + hydrogen atom, [H]; 416.6
- C-H: COC(=O)c1[c]c(O)nc(F)c1 + hydrogen atom, [H]; 491.3
- O-H: COC(=O)c1cc([O])nc(F)c1 + hydrogen atom, [H]; 401.0
- C-H: COC(=O)c1[c]c(F)nc(O)c1 + hydrogen atom, [H]; 492.9

**O=C(OC1(C(F)(F)F)CCCCC1)C1NCC2OCCCC2S1**

- C-O: O=[C]C1NCC2OCCCC2S1 + [O]C1(C(F)(F)F)CCCCC1; 397.7
- C-O: [O]C(=O)C1NCC2OCCCC2S1 + FC(F)(F)[C]1CCCCC1; 335.5
- C-C: O=C(O[C]1CCCCC1)C1NCC2OCCCC2S1 + F[C](F)F; 391.4
- C-F: O=C(OC1([C](F)F)CCCCC1)C1NCC2OCCCC2S1 + fluorine atom, [F]; 547.4
- C-C: O=[C]OC1(C(F)(F)F)CCCCC1 + [CH]1NCC2OCCCC2S1; 338.5
- C-H: O=C(OC1(C(F)(F)F)[CH]CCCC1)C1NCC2OCCCC2S1 + hydrogen atom, [H]; 426.7
- C-H: O=C(OC1(C(F)(F)F)C[CH]CCC1)C1NCC2OCCCC2S1 + hydrogen atom, [H]; 424.6
- C-H: O=C(OC1(C(F)(F)F)CC[CH]CC1)C1NCC2OCCCC2S1 + hydrogen atom, [H]; 433.7
- C-H: O=C(OC1(C(F)(F)F)CCCCC1)[C]1NCC2OCCCC2S1 + hydrogen atom, [H]; 351.6
- N-H: O=C(OC1(C(F)(F)F)CCCCC1)C1[N]CC2OCCCC2S1 + hydrogen atom, [H]; 416.9
- C-H: O=C(OC1(C(F)(F)F)CCCCC1)C1N[CH]C2OCCCC2S1 + hydrogen atom, [H]; 405.0
- C-H: O=C(OC1(C(F)(F)F)CCCCC1)C1NC[C]2OCCCC2S1 + hydrogen atom, [H]; 398.5
- C-H: O=C(OC1(C(F)(F)F)CCCCC1)C1NCC2O[CH]CCC2S1 + hydrogen atom, [H]; 412.5
- C-H: O=C(OC1(C(F)(F)F)CCCCC1)C1NCC2OC[CH]CC2S1 + hydrogen atom, [H]; 428.0
- C-H: O=C(OC1(C(F)(F)F)CCCCC1)C1NCC2OCC[CH]C2S1 + hydrogen atom, [H]; 421.7
- C-H: O=C(OC1(C(F)(F)F)CCCCC1)C1NCC2OCCC[C]2S1 + hydrogen atom, [H]; 400.3